# Bond dissociation enthalpies, calculated (gas phase, 298.15 K, from a machine-learned potential, ±0.02 eV)

## ONc1c(CC2CCc3n[nH]nc3O2)ccc2c1CCCC2

{"bond": "N-O", "radicals_formed": "hydroxyl radical ([OH]) + [NH]c1c(CC2CCc3n[nH]nc3O2)ccc2c1CCCC2", "bond_dissociation_enthalpy_ev": 2.060}
{"bond": "O-H", "radicals_formed": "[O]Nc1c(CC2CCc3n[nH]nc3O2)ccc2c1CCCC2 + hydrogen atom ([H])", "bond_dissociation_enthalpy_ev": 3.187}
{"bond": "N-H", "radicals_formed": "O[N]c1c(CC2CCc3n[nH]nc3O2)ccc2c1CCCC2 + hydrogen atom ([H])", "bond_dissociation_enthalpy_ev": 3.395}
{"bond": "C-C", "radicals_formed": "[CH2]c1ccc2c(c1NO)CCCC2 + [CH]1CCc2n[nH]nc2O1", "bond_dissociation_enthalpy_ev": 3.425}
{"bond": "C-N", "radicals_formed": "[NH]O + [c]1c(CC2CCc3n[nH]nc3O2)ccc2c1CCCC2", "bond_dissociation_enthalpy_ev": 3.631}
{"bond": "C-H", "radicals_formed": "ONc1c(CC2CCc3n[nH]nc3O2)ccc2c1CCC[CH]2 + hydrogen atom ([H])", "bond_dissociation_enthalpy_ev": 3.718}
{"bond": "C-H", "radicals_formed": "ONc1c(CC2CCc3n[nH]nc3O2)ccc2c1[CH]CCC2 + hydrogen atom ([H])", "bond_dissociation_enthalpy_ev": 3.723}
{"bond": "C-H", "radicals_formed": "ONc1c(CC2C[CH]c3n[nH]nc3O2)ccc2c1CCCC2 + hydrogen atom ([H])", "bond_dissociation_enthalpy_ev": 3.880}
{"bond": "C-H", "radicals_formed": "ONc1c([CH]C2CCc3n[nH]nc3O2)ccc2c1CCCC2 + hydrogen atom ([H])", "bond_dissociation_enthalpy_ev": 4.006}
{"bond": "C-H", "radicals_formed": "ONc1c(C[C]2CCc3n[nH]nc3O2)ccc2c1CCCC2 + hydrogen atom ([H])", "bond_dissociation_enthalpy_ev": 4.168}
{"bond": "N-H", "radicals_formed": "ONc1c(CC2CCC3=N[N]N=C3O2)ccc2c1CCCC2 + hydrogen atom ([H])", "bond_dissociation_enthalpy_ev": 4.213}
{"bond": "C-H", "radicals_formed": "ONc1c(CC2CCc3n[nH]nc3O2)ccc2c1CC[CH]C2 + hydrogen atom ([H])", "bond_dissociation_enthalpy_ev": 4.282}
{"bond": "C-H", "radicals_formed": "ONc1c(CC2CCc3n[nH]nc3O2)ccc2c1C[CH]CC2 + hydrogen atom ([H])", "bond_dissociation_enthalpy_ev": 4.285}
{"bond": "C-H", "radicals_formed": "ONc1c(CC2[CH]Cc3n[nH]nc3O2)ccc2c1CCCC2 + hydrogen atom ([H])", "bond_dissociation_enthalpy_ev": 4.339}
{"bond": "C-C", "radicals_formed": "ONc1[c]ccc2c1CCCC2 + [CH2]C1CCc2n[nH]nc2O1", "bond_dissociation_enthalpy_ev": 4.592}
{"bond": "C-H", "radicals_formed": "ONc1c(CC2CCc3n[nH]nc3O2)[c]cc2c1CCCC2 + hydrogen atom ([H])", "bond_dissociation_enthalpy_ev": 4.862}
{"bond": "C-H", "radicals_formed": "ONc1c(CC2CCc3n[nH]nc3O2)c[c]c2c1CCCC2 + hydrogen atom ([H])", "bond_dissociation_enthalpy_ev": 4.869}

## CCC1CCCC(C(F)(F)F)C1

{"bond": "C-C", "radicals_formed": "ethyl radical ([CH2]C) + FC(F)(F)C1C[CH]CCC1", "bond_dissociation_enthalpy_ev": 3.819}
{"bond": "C-C", "radicals_formed": "methyl radical ([CH3]) + [CH2]C1CCCC(C(F)(F)F)C1", "bond_dissociation_enthalpy_ev": 3.888}
{"bond": "C-H", "radicals_formed": "CC[C]1CCCC(C(F)(F)F)C1 + hydrogen atom ([H])", "bond_dissociation_enthalpy_ev": 4.229}
{"bond": "C-H", "radicals_formed": "C[CH]C1CCCC(C(F)(F)F)C1 + hydrogen atom ([H])", "bond_dissociation_enthalpy_ev": 4.285}
{"bond": "C-H", "radicals_formed": "CCC1C[CH]CC(C(F)(F)F)C1 + hydrogen atom ([H])", "bond_dissociation_enthalpy_ev": 4.299}
{"bond": "C-H", "radicals_formed": "CCC1[CH]CCC(C(F)(F)F)C1 + hydrogen atom ([H])", "bond_dissociation_enthalpy_ev": 4.310}
{"bond": "C-H", "radicals_formed": "CCC1CCC[C](C(F)(F)F)C1 + hydrogen atom ([H])", "bond_dissociation_enthalpy_ev": 4.314}
{"bond": "C-H", "radicals_formed": "CCC1[CH]C(C(F)(F)F)CCC1 + hydrogen atom ([H])", "bond_dissociation_enthalpy_ev": 4.335}
{"bond": "C-H", "radicals_formed": "CCC1CC[CH]C(C(F)(F)F)C1 + hydrogen atom ([H])", "bond_dissociation_enthalpy_ev": 4.339}
{"bond": "C-C", "radicals_formed": "CCC1C[CH]CCC1 + F[C](F)F", "bond_dissociation_enthalpy_ev": 4.388}
{"bond": "C-H", "radicals_formed": "[CH2]CC1CCCC(C(F)(F)F)C1 + hydrogen atom ([H])", "bond_dissociation_enthalpy_ev": 4.394}
{"bond": "C-F", "radicals_formed": "CCC1CCCC([C](F)F)C1 + fluorine atom ([F])", "bond_dissociation_enthalpy_ev": 5.550}

## C#CCC=CCCO

{"bond": "C-C", "radicals_formed": "C#CCC=C[CH2] + [CH2]O", "bond_dissociation_enthalpy_ev": 3.183}
{"bond": "C-H", "radicals_formed": "C#C[CH]C=CCCO + hydrogen atom ([H])", "bond_dissociation_enthalpy_ev": 3.418}
{"bond": "C-H", "radicals_formed": "C#CCC=C[CH]CO + hydrogen atom ([H])", "bond_dissociation_enthalpy_ev": 3.832}
{"bond": "C-C", "radicals_formed": "C#C[CH2] + [CH]=CCCO", "bond_dissociation_enthalpy_ev": 3.904}
{"bond": "C-H", "radicals_formed": "C#CCC=CC[CH]O + hydrogen atom ([H])", "bond_dissociation_enthalpy_ev": 4.129}
{"bond": "C-O", "radicals_formed": "C#CCC=CC[CH2] + hydroxyl radical ([OH])", "bond_dissociation_enthalpy_ev": 4.145}
{"bond": "C-C", "radicals_formed": "[CH]=CCC#C + [CH2]CO", "bond_dissociation_enthalpy_ev": 4.474}
{"bond": "O-H", "radicals_formed": "C#CCC=CCC[O] + hydrogen atom ([H])", "bond_dissociation_enthalpy_ev": 4.605}
{"bond": "C-H", "radicals_formed": "C#CCC=[C]CCO + hydrogen atom ([H])", "bond_dissociation_enthalpy_ev": 4.719}
{"bond": "C-H", "radicals_formed": "C#CC[C]=CCCO + hydrogen atom ([H])", "bond_dissociation_enthalpy_ev": 4.768}
{"bond": "C-C", "radicals_formed": "[C]#C + [CH2]C=CCCO", "bond_dissociation_enthalpy_ev": 4.793}
{"bond": "C-H", "radicals_formed": "[C]#CCC=CCCO + hydrogen atom ([H])", "bond_dissociation_enthalpy_ev": 5.786}